Electron affinities of radicals (computed, isolated molecules, 298.15 K, ±0.03 eV)

| radical | anion | electron affinity (eV) |
| --- | --- | --- |
| [NH]Cc1cccc(CCCc2ccccc2)c1 | [NH-]Cc1cccc(CCCc2ccccc2)c1 | 1.210 |
| N#C[C]1OC1C1CC1 | N#C[C-]1OC1C1CC1 | 1.864 |
| COC(=O)[CH]SCc1ccccc1 | COC(=O)[CH-]SCc1ccccc1 | 1.958 |
| [CH2]C(=O)Nc1cc(C(C)(C)C)nc(C(F)(F)F)c1 | [CH2-]C(=O)Nc1cc(C(C)(C)C)nc(C(F)(F)F)c1 | 2.488 |
| CC(=O)[N]c1cc(C(C)(C)C)nc(C(F)(F)F)c1 | CC(=O)[N-]c1cc(C(C)(C)C)nc(C(F)(F)F)c1 | 3.496 |
| [CH2]C(=O)Oc1ccc(OC(C)=O)nc1 | [CH2-]C(=O)Oc1ccc(OC(C)=O)nc1 | 2.475 |
| [CH2]C(=O)Oc1ccc(OC(C)=O)cn1 | [CH2-]C(=O)Oc1ccc(OC(C)=O)cn1 | 2.399 |
| CSc1cc(Cc2ccccc2)ccc1C([NH])=O | CSc1cc(Cc2ccccc2)ccc1C([NH-])=O | 2.899 |